Conformers, calculated (gas phase, atoms numbered as in the SMILES, hydrogens last, ±0.1 kcal/mol)

NC/C=C\[C@H]1C[C@H]1CF

conformer,shape,ΔE (kcal/mol)
1,H10-N1-C2-C3 171°; N1-C2-C3-C4 128°; C3-C4-C5-C6 -155°; C6-C7-C8-F9 154°,0.00
2,H10-N1-C2-C3 -168°; N1-C2-C3-C4 -98°; C3-C4-C5-C6 40°; C6-C7-C8-F9 151°,1.29
3,H10-N1-C2-C3 67°; N1-C2-C3-C4 -132°; C3-C4-C5-C6 -153°; C6-C7-C8-F9 153°,1.30
4,H10-N1-C2-C3 -63°; N1-C2-C3-C4 -122°; C3-C4-C5-C6 61°; C6-C7-C8-F9 151°,1.48
5,H10-N1-C2-C3 61°; N1-C2-C3-C4 12°; C3-C4-C5-C6 -168°; C6-C7-C8-F9 152°,1.74

NC/C=C\[C@H]1C[C@@H]1CF

conformer,shape,ΔE (kcal/mol)
1,H10-N1-C2-C3 176°; N1-C2-C3-C4 12°; C3-C4-C5-C6 168°; C6-C7-C8-F9 -146°,0.00
2,H10-N1-C2-C3 -178°; N1-C2-C3-C4 -129°; C3-C4-C5-C6 -146°; C6-C7-C8-F9 -150°,0.28
3,H10-N1-C2-C3 54°; N1-C2-C3-C4 -123°; C3-C4-C5-C6 60°; C6-C7-C8-F9 -149°,0.56
4,H10-N1-C2-C3 178°; N1-C2-C3-C4 126°; C3-C4-C5-C6 71°; C6-C7-C8-F9 -150°,0.95
5,H10-N1-C2-C3 -177°; N1-C2-C3-C4 -129°; C3-C4-C5-C6 -147°; C6-C7-C8-F9 83°,1.05

CP(C)[C@H](C[C@@H]1CC[C@H](/C=N/O)CC1)C(=O)OC/C=N\O

conformer,shape,ΔE (kcal/mol)
1,C1-P2-C4-C5 -78°; P2-C4-C5-C6 -70°; C4-C5-C6-C7 -93°; C8-C9-C10-N11 7°; C10-N11-O12-H38 -180°; C5 on C6 equatorial; C10 on C9 axial,0.00
2,C1-P2-C4-C5 33°; P2-C4-C5-C6 166°; C4-C5-C6-C7 72°; C8-C9-C10-N11 120°; C10-N11-O12-H38 179°; C5 on C6 equatorial; C10 on C9 axial,0.23
3,C1-P2-C4-C5 64°; P2-C4-C5-C6 172°; C4-C5-C6-C7 -56°; C8-C9-C10-N11 -116°; C10-N11-O12-H38 180°,0.64
4,C1-P2-C4-C5 28°; P2-C4-C5-C6 68°; C4-C5-C6-C7 178°; C8-C9-C10-N11 -132°; C10-N11-O12-H38 180°; C5 on C6 equatorial; C10 on C9 axial,2.51
5,C1-P2-C4-C5 83°; P2-C4-C5-C6 173°; C4-C5-C6-C7 -68°; C8-C9-C10-N11 -124°; C10-N11-O12-H38 -180°,3.38

CP(C)[C@H](C[C@@H]1CC[C@H](/C=N\O)CC1)C(=O)OC/C=N\O

conformer,shape,ΔE (kcal/mol)
1,C1-P2-C4-C5 66°; P2-C4-C5-C6 177°; C4-C5-C6-C7 -58°; C8-C9-C10-N11 76°; C10-N11-O12-H38 178°; C5 on C6 equatorial; C10 on C9 axial,0.00
2,C1-P2-C4-C5 60°; P2-C4-C5-C6 52°; C4-C5-C6-C7 -179°; C8-C9-C10-N11 160°; C10-N11-O12-H38 -178°; C5 on C6 equatorial; C10 on C9 axial,0.85
3,C1-P2-C4-C5 39°; P2-C4-C5-C6 178°; C4-C5-C6-C7 -60°; C8-C9-C10-N11 160°; C10-N11-O12-H38 -178°; C5 on C6 equatorial; C10 on C9 axial,1.98
4,C1-P2-C4-C5 40°; P2-C4-C5-C6 -177°; C4-C5-C6-C7 -57°; C8-C9-C10-N11 160°; C10-N11-O12-H38 -178°; C5 on C6 equatorial; C10 on C9 axial,2.16
5,C1-P2-C4-C5 -158°; P2-C4-C5-C6 -49°; C4-C5-C6-C7 -60°; C8-C9-C10-N11 76°; C10-N11-O12-H38 179°; C5 on C6 equatorial; C10 on C9 axial,3.31

CP(C)[C@H](C[C@@H]1CC[C@@H](/C=N\O)CC1)C(=O)OC/C=N/O

conformer,shape,ΔE (kcal/mol)
1,C1-P2-C4-C5 65°; P2-C4-C5-C6 167°; C4-C5-C6-C7 78°; C8-C9-C10-N11 -104°; C10-N11-O12-H38 -176°; C5 on C6 equatorial; C10 on C9 equatorial; hydrogen bond O21-H···O12 1.89 Å,0.00
2,C1-P2-C4-C5 -63°; P2-C4-C5-C6 174°; C4-C5-C6-C7 -64°; C8-C9-C10-N11 -154°; C10-N11-O12-H38 179°; C5 on C6 equatorial; C10 on C9 equatorial,4.63
3,C1-P2-C4-C5 -159°; P2-C4-C5-C6 -49°; C4-C5-C6-C7 -60°; C8-C9-C10-N11 -154°; C10-N11-O12-H38 179°; C5 on C6 equatorial; C10 on C9 equatorial,5.72
4,C1-P2-C4-C5 -158°; P2-C4-C5-C6 -49°; C4-C5-C6-C7 -58°; C8-C9-C10-N11 -84°; C10-N11-O12-H38 -179°; C5 on C6 equatorial; C10 on C9 equatorial,6.37
5,C1-P2-C4-C5 -179°; P2-C4-C5-C6 162°; C4-C5-C6-C7 -175°; C8-C9-C10-N11 63°; C10-N11-O12-H38 180°; C5 on C6 equatorial; C10 on C9 equatorial,7.11

COC(CO)(Cc1ccco1)OC

conformer,shape,ΔE (kcal/mol)
1,C1-O2-C3-C4 55°; O2-C3-C4-O5 -80°; C3-C4-O5-H19 -44°; O2-C3-C6-C7 171°; C3-C6-C7-C8 99°; hydrogen bond O5-H···O12 2.11 Å,0.00
2,C1-O2-C3-C4 180°; O2-C3-C4-O5 44°; C3-C4-O5-H19 -46°; O2-C3-C6-C7 167°; C3-C6-C7-C8 80°; hydrogen bond O5-H···O2 2.12 Å,0.26
3,C1-O2-C3-C4 177°; O2-C3-C4-O5 -64°; C3-C4-O5-H19 57°; O2-C3-C6-C7 171°; C3-C6-C7-C8 -90°,0.29
4,C1-O2-C3-C4 65°; O2-C3-C4-O5 50°; C3-C4-O5-H19 -40°; O2-C3-C6-C7 50°; C3-C6-C7-C8 -62°; hydrogen bond O5-H···O2 2.25 Å,0.92
5,C1-O2-C3-C4 -179°; O2-C3-C4-O5 43°; C3-C4-O5-H19 -43°; O2-C3-C6-C7 162°; C3-C6-C7-C8 -105°; hydrogen bond O5-H···O2 2.10 Å,1.12